## Calculated acidities (gas phase, 298.15 K, ±2 kJ/mol)

### CCN(C)C(=O)CNC(C)=O

ion formed,atom,deprotonation enthalpy (kJ/mol)
CCN(C)C(=O)C[N-]C(C)=O,N,1481.3
CCN(C)C(=O)[CH-]NC(C)=O,C,1519.6
[CH2-]C(=O)NCC(=O)N(C)CC,C,1551.7

### CCN(C)C(=O)COC(C)=O

ion formed,atom,deprotonation enthalpy (kJ/mol)
[CH2-]C(=O)OCC(=O)N(C)CC,C,1516.3
CCN(C)C(=O)[CH-]OC(C)=O,C,1546.2